## Calculated bond lengths and angles (gas phase, atoms numbered as in the SMILES, hydrogens last)

### Nc1ccc(C2=C[C@H]2CCl)cc1

bond	length (Å)
N1-C2	1.391
C2:C3	1.400
C3:C4	1.383
C4:C5	1.400
C5-C6	1.439
C6=C7	1.302
C7-C8	1.505
C8-C9	1.502
C9-Cl10	1.800
C5:C11	1.397
C11:C12	1.386
C12:C2	1.397
C8-C6	1.499

angle	value (degrees)
N1-C2-C3	120.4
N1-C2-C12	120.6
C3-C2-C12	118.9
C2-C3-C4	120.4
C3-C4-C5	120.8
C4-C5-C6	121.1
C4-C5-C11	118.6
C6-C5-C11	120.3
C5-C6-C7	152.3
C5-C6-C8	143.1
C7-C6-C8	64.5
C6-C7-C8	64.1
C7-C8-C9	119.7
C7-C8-C6	51.4

### O=Cc1cc(-c2ccccc2)ccn1

bond	length (Å)
O1=C2	1.209
C2-C3	1.488
C3:C4	1.389
C4:C5	1.393
C5-C6	1.477
C6:C7	1.397
C7:C8	1.389
C8:C9	1.391
C9:C10	1.391
C10:C11	1.389
C5:C12	1.397
C12:C13	1.389
C13:N14	1.334
N14:C3	1.337
C11:C6	1.397

angle	value (degrees)
O1-C2-C3	123.6
C2-C3-C4	120.5
C2-C3-N14	115.1
C4-C3-N14	124.3
C3-C4-C5	119.0
C4-C5-C6	121.5
C4-C5-C12	116.9
C6-C5-C12	121.6
C5-C6-C7	120.7
C5-C6-C11	120.4
C7-C6-C11	118.9
C6-C7-C8	120.5
C7-C8-C9	120.1
C8-C9-C10	119.7

### CC(C)(C)NC(=O)NC(F)F

bond	length (Å)
C1-C2	1.525
C2-C3	1.523
C2-C4	1.526
C2-N5	1.472
N5-C6	1.360
C6=O7	1.215
C6-N8	1.398
N8-C9	1.403
C9-F10	1.363
C9-F11	1.355

angle	value (degrees)
C1-C2-C3	109.7
C1-C2-C4	110.8
C1-C2-N5	109.7
C3-C2-C4	109.9
C3-C2-N5	105.7
C4-C2-N5	110.8
C2-N5-C6	123.8
N5-C6-O7	125.0
N5-C6-N8	113.1
O7-C6-N8	121.9
C6-N8-C9	119.0
N8-C9-F10	111.4
N8-C9-F11	109.6
F10-C9-F11	105.3

### CCN1CCC[C@H](/N=C/c2cc3c[nH]cc3nn2)C1

bond	length (Å)
C1-C2	1.519
C2-N3	1.456
N3-C4	1.455
C4-C5	1.520
C5-C6	1.521
C6-C7	1.527
C7-N8	1.452
N8=C9	1.270
C9-C10	1.471
C10:C11	1.372
C11:C12	1.404
C12:C13	1.387
C13:N14	1.367
N14:C15	1.359
C15:C16	1.389
C16:N17	1.362
N17:N18	1.292
C7-C19	1.527
C19-N3	1.453
N18:C10	1.382
C16:C12	1.434

angle	value (degrees)
C1-C2-N3	113.3
C2-N3-C4	112.1
C2-N3-C19	109.5
C4-N3-C19	110.4
N3-C4-C5	110.7
C4-C5-C6	110.5
C5-C6-C7	110.7
C6-C7-N8	109.6
C6-C7-C19	109.9
N8-C7-C19	109.9
C7-N8-C9	116.9
N8-C9-C10	121.6
C9-C10-C11	122.1
C9-C10-N18	113.2

### CCN1CCC[C@H](/N=C\c2cc3c[nH]cc3nn2)C1

bond	length (Å)
C1-C2	1.519
C2-N3	1.458
N3-C4	1.462
C4-C5	1.528
C5-C6	1.525
C6-C7	1.526
C7-N8	1.449
N8=C9	1.274
C9-C10	1.483
C10:C11	1.371
C11:C12	1.408
C12:C13	1.386
C13:N14	1.368
N14:C15	1.359
C15:C16	1.389
C16:N17	1.363
N17:N18	1.290
C7-C19	1.536
C19-N3	1.455
N18:C10	1.390
C16:C12	1.431

angle	value (degrees)
C1-C2-N3	112.3
C2-N3-C4	114.2
C2-N3-C19	112.8
C4-N3-C19	110.0
N3-C4-C5	113.7
C4-C5-C6	110.1
C5-C6-C7	110.4
C6-C7-N8	108.8
C6-C7-C19	108.8
N8-C7-C19	108.3
C7-N8-C9	122.1
N8-C9-C10	130.5
C9-C10-C11	125.2
C9-C10-N18	110.9